**Bond strengths (calculated, isolated molecules, 298.15 K, some bonds left out, machine-learned potential, ±0.02 eV)**

**OCc1cc(S)no1**

bond: radicals formed | bond dissociation enthalpy (eV)
C-O: hydroxyl radical, [OH] + [CH2]c1cc(S)no1 | 3.443
C-C: [CH2]O + Sc1c[c]on1 | 4.593
C-S: OCc1c[c]no1 + sulfanyl radical, [SH] | 3.967
O-H: [O]Cc1cc(S)no1 + hydrogen atom, [H] | 4.573
C-H: O[CH]c1cc(S)no1 + hydrogen atom, [H] | 3.617
C-H: OCc1[c]c(S)no1 + hydrogen atom, [H] | 5.268
S-H: OCc1cc([S])no1 + hydrogen atom, [H] | 3.648

**OCc1cc(S)on1**

C-S: OCc1c[c]on1 + sulfanyl radical, [SH] | 4.035
O-H: [O]Cc1cc(S)on1 + hydrogen atom, [H] | 4.606
C-H: O[CH]c1cc(S)on1 + hydrogen atom, [H] | 3.606
C-H: OCc1[c]c(S)on1 + hydrogen atom, [H] | 5.305
S-H: OCc1cc([S])on1 + hydrogen atom, [H] | 3.415

**Oc1cc(-c2ccccc2)on1**

C-O: hydroxyl radical, [OH] + [c]1cc(-c2ccccc2)on1 | 5.095
C-C: Oc1c[c]on1 + phenyl radical, [c]1ccccc1 | 5.479
O-H: [O]c1cc(-c2ccccc2)on1 + hydrogen atom, [H] | 4.014
C-H: Oc1[c]c(-c2ccccc2)on1 + hydrogen atom, [H] | 5.290
C-H: Oc1cc(-c2[c]cccc2)on1 + hydrogen atom, [H] | 4.951
C-H: Oc1cc(-c2c[c]ccc2)on1 + hydrogen atom, [H] | 4.901
C-H: Oc1cc(-c2cc[c]cc2)on1 + hydrogen atom, [H] | 4.904